Bond strengths of C=NCC (computed, gas phase, 298.15 K, from a machine-learned potential, ±1.6 kJ/mol):

{"bond": "C-H", "radicals_formed": "[CH2]CN=C + [H]", "bond_dissociation_enthalpy_kj_per_mol": 427.6}
{"bond": "C-H", "radicals_formed": "[CH]=NCC + [H]", "bond_dissociation_enthalpy_kj_per_mol": 405.3}
{"bond": "C-H", "radicals_formed": "C=N[CH]C + [H]", "bond_dissociation_enthalpy_kj_per_mol": 355.1}
{"bond": "C-C", "radicals_formed": "[CH2]N=C + [CH3]", "bond_dissociation_enthalpy_kj_per_mol": 326.2}
{"bond": "C-N", "radicals_formed": "C=[N] + [CH2]C", "bond_dissociation_enthalpy_kj_per_mol": 306.4}